# Conformers, computed (gas phase, atoms numbered as in the SMILES, hydrogens last, ±0.1 kcal/mol)

## CCO[C@@H]1CCC[C@H](/N=C/c2cc(C(N)=O)c3ccccc3c2)C1

conformer	shape	ΔE (kcal/mol)
1	C1-C2-O3-C4 -174°; C2-O3-C4-C5 -73°; C7-C8-N9-C10 121°; N9-C10-C11-C12 178°; C12-C13-C14-N15 -137°; O3 on C4 equatorial; N9 on C8 equatorial	0.00
2	C1-C2-O3-C4 -60°; C2-O3-C4-C5 -60°; C7-C8-N9-C10 121°; N9-C10-C11-C12 -178°; C12-C13-C14-N15 41°; O3 on C4 equatorial; N9 on C8 equatorial	0.67
3	C1-C2-O3-C4 -84°; C2-O3-C4-C5 -84°; C7-C8-N9-C10 120°; N9-C10-C11-C12 -180°; C12-C13-C14-N15 139°; O3 on C4 equatorial; N9 on C8 equatorial	1.13
4	C1-C2-O3-C4 -116°; C2-O3-C4-C5 61°; C7-C8-N9-C10 123°; N9-C10-C11-C12 179°; C12-C13-C14-N15 -40°; O3 on C4 equatorial; N9 on C8 equatorial	2.51
5	C1-C2-O3-C4 -110°; C2-O3-C4-C5 -170°; C7-C8-N9-C10 -3°; N9-C10-C11-C12 178°; C12-C13-C14-N15 -137°; O3 on C4 equatorial; N9 on C8 equatorial	3.46

## C#CCOCOC(C)=O

conformer	shape	ΔE (kcal/mol)
1	C2-C3-O4-C5 89°; C3-O4-C5-O6 -75°; O4-C5-O6-C7 98°; C5-O6-C7-C8 -176°	0.00
2	C2-C3-O4-C5 -62°; C3-O4-C5-O6 -68°; O4-C5-O6-C7 -178°; C5-O6-C7-C8 180°	0.27
3	C2-C3-O4-C5 91°; C3-O4-C5-O6 -62°; O4-C5-O6-C7 -80°; C5-O6-C7-C8 172°	0.86
4	C2-C3-O4-C5 174°; C3-O4-C5-O6 70°; O4-C5-O6-C7 179°; C5-O6-C7-C8 -180°	1.52
5	C2-C3-O4-C5 173°; C3-O4-C5-O6 70°; O4-C5-O6-C7 177°; C5-O6-C7-C8 -178°	1.53

## C[Si](C)(C)[C@@H]1C[C@@H]2NNC[C@@H]2N[C@@H]2CCC[C@@H]12

conformer	shape	ΔE (kcal/mol)
1	C1-Si2-C5-C6 -43°	0.00
2	C1-Si2-C5-C6 75°	3.36
3	C1-Si2-C5-C6 -44°	3.75
4	C1-Si2-C5-C6 78°	5.33